Conformers of CC(=O)[C@@H]([SiH3])c1ccccc1 (computed, isolated molecules, atoms numbered as in the SMILES, hydrogens last, ±0.4 kJ/mol):

conformer: shape, relative energy (kJ/mol)
- 1: C1-C2-C4-Si5 162°; C2-C4-C6-C7 131°, 0.00
- 2: C1-C2-C4-Si5 -99°; C2-C4-C6-C7 99°, 4.17
- 3: C1-C2-C4-Si5 -99°; C2-C4-C6-C7 -88°, 4.22